Computed bond dissociation enthalpy by substituent (isolated molecules, 298.15 K, machine-learned potential, ±0.5 kcal/mol)

substituent: molecule; product; bond dissociation enthalpy (kcal/mol)
hydroxymethyl: COC(CC=O)CCO; COC(C[C]=O)CCO + [H]; 88.4
2-hydroxyethyl: COC(CC=O)CCCO; COC(C[C]=O)CCCO + [H]; 88.4
H: COC(C)CC=O; COC(C)C[C]=O + [H]; 89.3
methoxy: COCC(CC=O)OC; COCC(C[C]=O)OC + [H]; 89.3
acetoxy: COC(CC=O)COC(C)=O; COC(C[C]=O)COC(C)=O + [H]; 89.7